Enthalpies of isomers (calculated, isolated molecules, 298.15 K):

**C9H16 (±0.19 kcal/mol)**

{"isomer": "C[C@H]1C[C@@H]2CCCC[C@H]21", "delta_h_relative_to_the_lowest_isomer_listed_kcal_per_mol": 6.4}
{"isomer": "C[C@H]1C[C@H]2CCCC[C@@H]21", "delta_h_relative_to_the_lowest_isomer_listed_kcal_per_mol": 4.8}
{"isomer": "C[C@H]1C[C@H]2CCCC[C@H]21", "delta_h_relative_to_the_lowest_isomer_listed_kcal_per_mol": 1.2}
{"isomer": "C[C@H]1C[C@@H]2CCCC[C@@H]21", "delta_h_relative_to_the_lowest_isomer_listed_kcal_per_mol": 0.0}

**C9H11NO2Si (±0.6 kcal/mol)**

{"isomer": "O=[N+]([O-])c1ccc(/C=C/C[SiH3])cc1", "delta_h_relative_to_the_lowest_isomer_listed_kcal_per_mol": 70.4}
{"isomer": "O=C(/C=C/[C@H](O)[SiH3])c1ccncc1", "delta_h_relative_to_the_lowest_isomer_listed_kcal_per_mol": 27.1}
{"isomer": "N#C[C@](O)([SiH3])COc1ccccc1", "delta_h_relative_to_the_lowest_isomer_listed_kcal_per_mol": 25.3}
{"isomer": "O=C(/C=C/c1ccncc1)OC[SiH3]", "delta_h_relative_to_the_lowest_isomer_listed_kcal_per_mol": 14.7}
{"isomer": "O=C(C[SiH3])C(=O)Cc1ccncc1", "delta_h_relative_to_the_lowest_isomer_listed_kcal_per_mol": 9.4}
{"isomer": "N#Cc1ccc(C(O)(O)C[SiH3])cc1", "delta_h_relative_to_the_lowest_isomer_listed_kcal_per_mol": 0.0}

**C6H11NO (±0.18 kcal/mol)**

{"isomer": "C=C(C)C/C(O)=N/C", "delta_h_relative_to_the_lowest_isomer_listed_kcal_per_mol": 0.1}
{"isomer": "C=C(C)C/C(O)=N\\C", "delta_h_relative_to_the_lowest_isomer_listed_kcal_per_mol": 0.0}